**Isomers of C10H19N (computed, gas phase, 298.15 K, ±0.2 kcal/mol)**

isomer: enthalpy above the lowest of these (kcal/mol)
- C=C[C@H]1CCCN[C@H]1C(C)C: 0.9
- C=C[C@H]1CCCN[C@@H]1C(C)C: 0.0